Relaxed molecules, calculated positions (Å). Atoms in no particular order

27
C12H13NO
O 1.716 -3.332 -2.631
N -2.523 1.120 3.606
H 0.073 1.550 3.969
C -0.295 -0.028 -3.439
C -1.839 0.635 1.331
H 2.343 -2.732 -0.818
C 0.792 1.181 1.984
C 0.820 -1.330 -1.606
H 2.347 1.481 -0.216
C -0.850 0.549 0.362
C -1.521 0.980 2.646
C 1.569 0.732 -0.322
H 2.558 -0.035 -1.984
C -0.189 1.260 2.960
H 1.818 1.405 2.247
C 1.696 -2.568 -1.700
C -0.053 -1.181 -2.819
H -0.501 -2.096 -3.187
H -2.872 0.451 1.063
C 0.489 0.803 0.672
H -1.130 0.313 -0.656
H -2.206 1.023 4.555
H -3.344 0.565 3.434
H -0.946 0.011 -4.300
H 0.189 -1.507 -0.726
H 0.151 0.900 -3.105
C 1.708 -0.152 -1.320

Bonds of each atom but hydrogen, with their lengths:
O1: C16 1.205
N2: C11 1.395, H22 1.005, H23 1.006
C4: C17 1.331, H24 1.080, H26 1.082
C5: C10 1.387, C11 1.396, H19 1.083
C7: C14 1.386, H15 1.083, C20 1.399
C8: C16 1.519, C17 1.502, H25 1.097, C27 1.503
C10: C5 1.387, C20 1.398, H21 1.082
C11: N2 1.395, C5 1.396, C14 1.397
C12: H9 1.085, C20 1.470, C27 1.340
C14: H3 1.082, C7 1.386, C11 1.397
C16: O1 1.205, H6 1.106, C8 1.519
C17: C4 1.331, C8 1.502, H18 1.083
C20: C7 1.399, C10 1.398, C12 1.470
C27: C8 1.503, C12 1.340, H13 1.085

Double bonds: O1=C16, C4=C17, C12=C27
Aromatic bonds: C5:C10, C5:C11, C7:C14, C7:C20, C10:C20, C11:C14

C8 [C@@H]: H25, C16, C27 clockwise seen from C17
C27=C12 Z: C8 and C20 on the same side

SMILES: C=C[C@@H](C=O)/C=C\c1ccc(N)cc1

Atoms in the order of the SMILES: C4, C17, C8, C16, O1, C27, C12, C20, C7, C14, C11, N2, C5, C10


26
C8H16O2
O 0.816 1.836 0.151
C 0.345 1.266 1.341
H -3.026 1.552 -2.453
H -1.979 -0.088 -0.033
H -3.218 1.250 0.036
C -2.243 1.012 -1.945
C 1.702 -0.652 1.284
H -1.797 0.210 -2.514
C 0.115 1.418 -1.015
C -2.354 0.832 -0.459
H 0.213 0.335 -1.144
H 2.233 -0.228 0.427
H 0.877 -3.685 -0.184
H 2.627 -2.559 1.212
H 2.240 -0.362 2.194
O 0.380 -0.130 1.337
H 1.482 -2.242 -0.995
H 0.635 1.909 -1.836
C -1.338 1.787 -1.025
C 1.614 -2.157 1.164
H -1.547 2.842 -0.918
H -0.079 -2.203 -0.176
H 0.990 1.673 2.123
H -0.696 1.531 1.522
C 0.933 -2.599 -0.123
H 1.073 -2.546 2.029

Bonds of each atom but hydrogen, with their lengths:
O1: C2 1.401, C9 1.423
C2: O1 1.401, O16 1.396, H23 1.092, H24 1.089
C6: H3 1.078, H8 1.080, C10 1.501, C19 1.505
C7: H12 1.094, H15 1.096, O16 1.422, C20 1.512
C9: O1 1.423, H11 1.095, H18 1.089, C19 1.499
C10: H4 1.081, H5 1.080, C6 1.501, C19 1.505
O16: C2 1.396, C7 1.422
C19: C6 1.505, C9 1.499, C10 1.505, H21 1.081
C20: C7 1.512, H14 1.091, C25 1.522, H26 1.092
C25: H13 1.089, H17 1.091, C20 1.522, H22 1.088

SMILES: CCCOCOCC1CC1

Atoms in the order of the SMILES: C25, C20, C7, O16, C2, O1, C9, C19, C10, C6


21
C6H8BF3O2S
H -0.689 -1.930 0.977
O -2.981 0.396 -1.388
C -0.621 -0.682 2.661
C 1.482 0.406 -0.257
C -0.788 -0.919 1.358
H -3.255 -0.783 1.535
H -0.397 -1.480 3.353
S -0.023 0.110 -1.082
H -1.067 1.118 0.819
F 3.652 1.602 -2.629
F 3.960 -0.516 -2.440
H -3.919 0.289 -1.567
H -0.696 0.322 3.062
C -1.138 0.129 0.352
C 3.073 0.464 -2.214
H 3.544 0.725 -0.118
H 1.389 0.481 0.820
F 2.025 0.240 -3.010
O -3.608 -0.500 0.688
B -2.647 -0.012 -0.142
C 2.708 0.541 -0.775

Bonds of each atom but hydrogen, with their lengths:
O2: H12 0.961, B20 1.353
C3: C5 1.335, H7 1.080, H13 1.084
C4: S8 1.742, H17 1.084, C21 1.338
C5: H1 1.085, C3 1.335, C14 1.494
S8: C4 1.742, C14 1.817
F10: C15 1.343
F11: C15 1.341
C14: C5 1.494, S8 1.817, H9 1.096, B20 1.594
C15: F10 1.343, F11 1.341, F18 1.335, C21 1.487
F18: C15 1.335
O19: H6 0.960, B20 1.360
B20: O2 1.353, C14 1.594, O19 1.360
C21: C4 1.338, C15 1.487, H16 1.079

Double bonds: C3=C5, C4=C21

C14 [C@@H]: H9, S8, B20 clockwise seen from C5
C4=C21 Z: S8 and C15 on the same side

SMILES: C=C[C@@H](S/C=C\C(F)(F)F)B(O)O

Atoms in the order of the SMILES: C3, C5, C14, S8, C4, C21, C15, F10, F18, F11, B20, O2, O19